Computed enthalpies of isomers (isolated molecules, 298.15 K)

**C11H11N7O3 (±1.3 kJ/mol)**

| isomer | ΔH relative to the lowest isomer listed (kJ/mol) |
| --- | --- |
| O=C(N[C@@]12CCO[C@H]1NCO2)c1ncnc2cnnnc12 | 97 |
| O=C(N[C@@]12CCO[C@@H]1NCO2)c1ncnc2cnnnc12 | 0 |

**C10H10O4 (±3 kJ/mol)**

| isomer | ΔH relative to the lowest isomer listed (kJ/mol) |
| --- | --- |
| O=C(/C=C(\O)[C@@H]1CO1)Cc1ccco1 | 316 |
| O=CCC(=O)OCOc1ccccc1 | 169 |
| O=C(O)CC(=O)c1cccc(CO)c1 | 84 |
| COC(=O)c1ccccc1OC(C)=O | 76 |
| COC(=O)c1ccc(C(=O)OC)cc1 | 71 |
| O=C(O)Cc1ccc(CC(=O)O)cc1 | 0 |

**C17H27F2N (±1.3 kJ/mol)**

| isomer | ΔH relative to the lowest isomer listed (kJ/mol) |
| --- | --- |
| C#C[C@@H]1CCCNC[C@@H]2CCC[C@@H](CCC(F)F)C[C@@H]21 | 8 |
| C#C[C@@H]1CCCNC[C@@H]2CCC[C@H](CCC(F)F)C[C@H]21 | 3 |
| C#C[C@@H]1CCCNC[C@@H]2CCC[C@@H](CCC(F)F)C[C@H]21 | 1 |
| C#C[C@@H]1CCCNC[C@H]2CCC[C@@H](CCC(F)F)C[C@@H]21 | 0 |

**C5H9FOS (±0.8 kJ/mol)**

| isomer | ΔH relative to the lowest isomer listed (kJ/mol) |
| --- | --- |
| CS[C@@H]1C[C@H](F)CO1 | 5 |
| CS[C@@H]1C[C@@H](F)CO1 | 0 |

**C17H14N2O4 (±4 kJ/mol)**

| isomer | ΔH relative to the lowest isomer listed (kJ/mol) |
| --- | --- |
| C#C[C@@H](C)c1c(OC(=O)O)noc1Cc1[nH]cc2ccccc12 | 148 |
| O=C(c1cnccc1C#CC1CCCC1)c1cnoc1C(=O)O | 146 |
| Nc1ccc2c([N+](=O)[O-])c(OCc3ccccc3O)ccc2c1 | 143 |
| COc1cccc2c(C(=O)c3cccc(NC(C)=O)c3)noc12 | 0 |

**C17H29NO3 (±1.3 kJ/mol)**

| isomer | ΔH relative to the lowest isomer listed (kJ/mol) |
| --- | --- |
| O=C[C@@H]1C[C@](CCO)(C[C@]23CCC[C@@H]2CCC3)C[C@@H]1NO | 44 |
| O=C[C@@H]1C[C@](CCO)(C[C@]23CCC[C@@H]2CCC3)C[C@H]1NO | 42 |
| O=C[C@@H]1C[C@@](CCO)(C[C@]23CCC[C@H]2CCC3)C[C@@H]1NO | 2 |
| O=C[C@@H]1C[C@@](CCO)(C[C@]23CCC[C@H]2CCC3)C[C@H]1NO | 0 |

**C6H13FN2O3S (±1 kJ/mol)**

| isomer | ΔH relative to the lowest isomer listed (kJ/mol) |
| --- | --- |
| CN[C@@H]1[C@@H](O)[C@@H](F)C[C@H]1S(N)(=O)=O | 16 |
| CN[C@@H]1[C@@H](O)[C@@H](F)C[C@@H]1S(N)(=O)=O | 10 |
| CN[C@@H]1[C@H](O)[C@@H](F)C[C@@H]1S(N)(=O)=O | 10 |
| CN[C@@H]1[C@H](O)[C@@H](F)C[C@H]1S(N)(=O)=O | 0 |

**C13H23NO3Si (±1.2 kJ/mol)**

| isomer | ΔH relative to the lowest isomer listed (kJ/mol) |
| --- | --- |
| C[Si](C)(C)[C@@H]1CO[C@@H](Cc2cnoc2)CC[C@H]1O | 4 |
| C[Si](C)(C)[C@@H]1CO[C@H](Cc2cnoc2)CC[C@@H]1O | 2 |
| C[Si](C)(C)[C@@H]1CO[C@H](Cc2cnoc2)CC[C@H]1O | 2 |
| C[Si](C)(C)[C@@H]1CO[C@@H](Cc2cnoc2)CC[C@@H]1O | 0 |